A distorted molecule: calculated forces (eV/Å, ±0.009) and positions (Å); atoms in the order of the SMILES, hydrogens last

## C=CC(=O)CCC(=O)S

Energy above the relaxed shape: 2.811 eV

atom Fx Fy Fz x y z
C1 0.179 2.091 0.210 1.224 -1.083 -2.541
C2 -1.346 -7.978 8.325 1.148 0.208 -2.159
C3 -0.020 4.167 1.746 0.630 0.513 -0.712
O4 0.621 -6.391 -2.402 0.505 1.786 -0.298
C5 2.286 2.510 -3.790 0.353 -0.693 0.416
C6 -2.718 -2.606 0.711 -0.050 0.050 1.618
C7 -1.090 -1.902 -3.172 -1.436 0.585 1.445
O8 0.173 -0.405 -0.425 -2.157 0.189 0.545
S9 2.655 2.691 4.399 -2.040 1.634 2.549
H10 0.364 -0.182 -1.890 1.499 -1.344 -3.504
H11 -0.110 -1.014 1.501 1.019 -1.914 -1.953
H12 -0.195 7.549 -6.051 1.024 0.926 -2.713
H13 -0.474 0.008 0.575 -0.292 -1.407 -0.080
H14 -0.258 -0.191 0.531 1.368 -1.110 0.446
H15 0.207 -0.144 0.358 -0.187 -0.657 2.434
H16 2.159 2.090 0.679 0.577 0.777 1.938
H17 -2.436 -0.294 -1.305 -3.270 1.800 2.347

Bond to hydrogen, length, relaxed length, force on H away from its neighbour:
C1–H10 1.035 1.079 1.901
C1–H11 1.038 1.081 1.683
C2–H12 0.915 1.081 9.610
C5–H13 1.083 1.090 0.014
C5–H14 1.098 1.092 -0.151
C6–H15 1.088 1.092 0.336
C6–H16 1.012 1.089 3.054
S9–H17 1.257 1.338 2.554